## Effects of one substituent (calculated, isolated molecules, 298.15 K, ±3 kJ/mol)

### Hydrogenation of the C=C bond with [H][H]

substituent	molecule	product	reaction enthalpy (kJ/mol)
trifluoromethyl	C=CC(OC(=O)CCC)C(F)(F)F	CCCC(=O)OC(CC)C(F)(F)F	-138
methoxymethyl	C=CC(COC)OC(=O)CCC	CCCC(=O)OC(CC)COC	-134
hydroxymethyl	C=CC(CO)OC(=O)CCC	CCCC(=O)OC(CC)CO	-133
H	C=CCOC(=O)CCC	CCCOC(=O)CCC	-133
acetyl	C=CC(OC(=O)CCC)C(C)=O	CCCC(=O)OC(CC)C(C)=O	-132

### Hydrolysis of the C(=O)-N bond with O

substituent	molecule	product	reaction enthalpy (kJ/mol)
phenoxy	O=C(COC(F)(F)F)NCOc1ccccc1	NCOc1ccccc1 + O=C(O)COC(F)(F)F	31
2-thienyl	O=C(COC(F)(F)F)NCc1cccs1	NCc1cccs1 + O=C(O)COC(F)(F)F	42
H	CNC(=O)COC(F)(F)F	CN + O=C(O)COC(F)(F)F	45
4-methylphenyl	Cc1ccc(CNC(=O)COC(F)(F)F)cc1	Cc1ccc(CN)cc1 + O=C(O)COC(F)(F)F	46
aminomethyl	NCCNC(=O)COC(F)(F)F	NCCN + O=C(O)COC(F)(F)F	49

### Oxime formation with NO

substituent	molecule	product	reaction enthalpy (kJ/mol)
bromo	O=C1CCCC1Br	ON=C1CCCC1Br + O	-50
hydroxymethyl	O=C1CCCC1CO	OCC1CCCC1=NO + O	-45
cyclobutyl	O=C1CCCC1C1CCC1	ON=C1CCCC1C1CCC1 + O	-45
acetamido	CC(=O)NC1CCCC1=O	CC(=O)NC1CCCC1=NO + O	-43
vinyl	C=CC1CCCC1=O	C=CC1CCCC1=NO + O	-43